Conformers (calculated, isolated molecules, atoms numbered as in the SMILES, hydrogens last, ±0.004 eV):

**CO[C@]1(CO)C[C@H](/C=C\c2nnccc2[N+](=O)[O-])SCS1**

conformer	shape	relative energy (eV)
1	C1-O2-C3-C4 -46°; O2-C3-C4-O5 -50°; C3-C4-O5-H27 -120°; C6-C7-C8-C9 98°; C8-C9-C10-N11 -33°; hydrogen bond O5-H···N12 2.14 Å	0.000
2	C1-O2-C3-C4 -169°; O2-C3-C4-O5 -52°; C3-C4-O5-H27 53°; C6-C7-C8-C9 120°; C8-C9-C10-N11 -38°	0.114
3	C1-O2-C3-C4 -46°; O2-C3-C4-O5 -52°; C3-C4-O5-H27 -116°; C6-C7-C8-C9 130°; C8-C9-C10-N11 120°; hydrogen bond O5-H···O18 2.14 Å	0.138
4	C1-O2-C3-C4 -172°; O2-C3-C4-O5 -55°; C3-C4-O5-H27 53°; C6-C7-C8-C9 -103°; C8-C9-C10-N11 -120°	0.209
5	C1-O2-C3-C4 43°; O2-C3-C4-O5 51°; C3-C4-O5-H27 44°; C6-C7-C8-C9 133°; C8-C9-C10-N11 17°; O2 on C3 equatorial; C4 on C3 axial; C8 on C7 equatorial	0.210

**CO[C@]1(CO)C[C@@H](/C=C/c2nnccc2[N+](=O)[O-])SCS1**

conformer	shape	relative energy (eV)
1	C1-O2-C3-C4 -60°; O2-C3-C4-O5 -53°; C3-C4-O5-H27 42°; C6-C7-C8-C9 -126°; C8-C9-C10-N11 -9°; O2 on C3 axial; C4 on C3 equatorial; C8 on C7 equatorial; hydrogen bond O5-H···O2 2.29 Å	0.000
2	C1-O2-C3-C4 -47°; O2-C3-C4-O5 -49°; C3-C4-O5-H27 -70°; C6-C7-C8-C9 -129°; C8-C9-C10-N11 -10°; O2 on C3 axial; C4 on C3 equatorial; C8 on C7 equatorial	0.053
3	C1-O2-C3-C4 -57°; O2-C3-C4-O5 77°; C3-C4-O5-H27 162°; C6-C7-C8-C9 9°; C8-C9-C10-N11 0°; O2 on C3 axial; C4 on C3 equatorial; C8 on C7 equatorial	0.110
4	C1-O2-C3-C4 -48°; O2-C3-C4-O5 -49°; C3-C4-O5-H27 -71°; C6-C7-C8-C9 -124°; C8-C9-C10-N11 -150°; O2 on C3 axial; C4 on C3 equatorial; C8 on C7 equatorial	0.149
5	C1-O2-C3-C4 -66°; O2-C3-C4-O5 -48°; C3-C4-O5-H27 40°; C6-C7-C8-C9 119°; C8-C9-C10-N11 -5°; hydrogen bond O5-H···O2 2.21 Å	0.160

**CO[C@]1(CO)C[C@@H](/C=C\c2nnccc2[N+](=O)[O-])SCS1**

conformer	shape	relative energy (eV)
1	C1-O2-C3-C4 173°; O2-C3-C4-O5 -66°; C3-C4-O5-H27 63°; C6-C7-C8-C9 -58°; C8-C9-C10-N11 -43°; O2 on C3 equatorial; C4 on C3 axial; C8 on C7 axial	0.000
2	C1-O2-C3-C4 -63°; O2-C3-C4-O5 -49°; C3-C4-O5-H27 32°; C6-C7-C8-C9 -102°; C8-C9-C10-N11 34°; hydrogen bond O5-H···O2 2.19 Å	0.035
3	C1-O2-C3-C4 -58°; O2-C3-C4-O5 -171°; C3-C4-O5-H27 -58°; C6-C7-C8-C9 -105°; C8-C9-C10-N11 37°	0.067
4	C1-O2-C3-C4 -65°; O2-C3-C4-O5 -53°; C3-C4-O5-H27 42°; C6-C7-C8-C9 -124°; C8-C9-C10-N11 -120°; hydrogen bond O5-H···O2 2.29 Å	0.107
5	C1-O2-C3-C4 -60°; O2-C3-C4-O5 -59°; C3-C4-O5-H27 44°; C6-C7-C8-C9 -90°; C8-C9-C10-N11 18°; O2 on C3 equatorial; C4 on C3 axial; C8 on C7 axial	0.145

**CO[C@]1(CO)C[C@]2(C#N)NC[C@H](C)[C@]23CCC[C@H]3C[C@H]1O**

conformer	shape	relative energy (eV)
1	C1-O2-C3-C4 44°; O2-C3-C4-O5 57°; C3-C4-O5-H27 71°; C19-C20-O21-H47 58°; hydrogen bond O5-H···O21 2.05 Å; hydrogen bond O21-H···N9 2.09 Å	0.000
2	C1-O2-C3-C4 -41°; O2-C3-C4-O5 72°; C3-C4-O5-H27 69°; C19-C20-O21-H47 59°; hydrogen bond O5-H···O21 1.95 Å; hydrogen bond O21-H···N9 2.06 Å	0.030
3	C1-O2-C3-C4 43°; O2-C3-C4-O5 57°; C3-C4-O5-H27 72°; C19-C20-O21-H47 58°; hydrogen bond O5-H···O21 2.05 Å; hydrogen bond O21-H···N9 2.05 Å	0.081
4	C1-O2-C3-C4 -64°; O2-C3-C4-O5 -50°; C3-C4-O5-H27 39°; C19-C20-O21-H47 57°; hydrogen bond O5-H···O2 2.18 Å; hydrogen bond O21-H···N9 2.07 Å	0.128
5	C1-O2-C3-C4 -178°; O2-C3-C4-O5 -58°; C3-C4-O5-H27 56°; C19-C20-O21-H47 60°; hydrogen bond O21-H···N9 2.18 Å	0.178